# Bond dissociation enthalpy by substituent, computed (gas phase, 298.15 K, ±0.02 eV)

substituent      molecule                product                         bond dissociation enthalpy (eV)
isopropenyl      C=C(C)C1C=C1C(F)F       C=C(C)[C]1C=C1C(F)F + [H]       3.999
trimethylsilyl   C[Si](C)(C)C1C=C1C(F)F  C[Si](C)(C)[C]1C=C1C(F)F + [H]  4.005
chloromethyl     FC(F)C1=CC1CCl          FC(F)C1=C[C]1CCl + [H]          4.306
2-oxopropyl      CC(=O)CC1C=C1C(F)F      CC(=O)C[C]1C=C1C(F)F + [H]      4.328
H                FC(F)C1=CC1             FC(F)C1=C[CH]1 + [H]            4.369
cyanomethyl      N#CCC1C=C1C(F)F         N#CC[C]1C=C1C(F)F + [H]         4.382
trifluoromethyl  FC(F)C1=CC1C(F)(F)F     FC(F)C1=C[C]1C(F)(F)F + [H]     4.475